Enthalpies of homolysis, calculated (gas phase, 298.15 K, some bonds left out, ±2 kJ/mol)

C=CC=C(C)C(=O)c1cccs1:

| bond | radicals formed | enthalpy of homolysis (kJ/mol) |
| --- | --- | --- |
| C-H | C=CC=C(C)C(=O)c1cc[c]s1 + hydrogen atom ([H]) | 490.6 |
| C-C | vinyl radical ([CH]=C) + [CH]=C(C)C(=O)c1cccs1 | 483.7 |
| C-H | C=CC=C(C)C(=O)c1c[c]cs1 + hydrogen atom ([H]) | 483.4 |
| C-H | C=CC=C(C)C(=O)c1[c]ccs1 + hydrogen atom ([H]) | 478.8 |
| C-H | [CH]=CC=C(C)C(=O)c1cccs1 + hydrogen atom ([H]) | 468.4 |
| C-C | C=CC=C(C)[C]=O + [c]1cccs1 | 426.1 |
| C-H | C=C[C]=C(C)C(=O)c1cccs1 + hydrogen atom ([H]) | 420.8 |
| C-C | C=CC=[C]C(=O)c1cccs1 + methyl radical ([CH3]) | 418.7 |
| C-H | C=[C]C=C(C)C(=O)c1cccs1 + hydrogen atom ([H]) | 405.5 |
| C-C | C=CC=[C]C + O=[C]c1cccs1 | 390.1 |
| C-H | [CH2]C(=CC=C)C(=O)c1cccs1 + hydrogen atom ([H]) | 355.2 |

CC(C)COCF:

| bond | radicals formed | enthalpy of homolysis (kJ/mol) |
| --- | --- | --- |
| C-F | [CH2]OCC(C)C + fluorine atom ([F]) | 484.9 |
| C-H | [CH2]C(C)COCF + hydrogen atom ([H]) | 425.9 |
| C-H | CC(C)CO[CH]F + hydrogen atom ([H]) | 414.3 |
| C-H | C[C](C)COCF + hydrogen atom ([H]) | 408.2 |
| C-H | CC(C)[CH]OCF + hydrogen atom ([H]) | 406.7 |
| C-O | CC(C)C[O] + [CH2]F | 393.2 |
| C-C | isopropyl radical (C[CH]C) + [CH2]OCF | 365.7 |
| C-O | [CH2]C(C)C + [O]CF | 355.4 |